Calculated bond strengths (gas phase, 298.15 K, some bonds left out, ±0.5 kcal/mol)

O=C(O)C(CCBr)CC(F)(F)F:

| bond | radicals formed | bond dissociation enthalpy (kcal/mol) |
| --- | --- | --- |
| C-O | O=[C]C(CCBr)CC(F)(F)F + [OH] | 110.2 |
| C-C | O=[C]O + FC(F)(F)C[CH]CCBr | 90.4 |
| C-C | O=C(O)[CH]CC(F)(F)F + [CH2]CBr | 80.7 |
| C-C | [CH2]C(CC(F)(F)F)C(=O)O + [CH2]Br | 90.2 |
| C-Br | [CH2]CC(CC(F)(F)F)C(=O)O + [Br] | 70.7 |
| C-C | O=C(O)[CH]CCBr + [CH2]C(F)(F)F | 84.6 |
| C-C | [CH2]C(CCBr)C(=O)O + F[C](F)F | 99.6 |
| C-F | O=C(O)C(CCBr)C[C](F)F + [F] | 127.4 |
| O-H | [O]C(=O)C(CCBr)CC(F)(F)F + [H] | 110.7 |
| C-H | O=C(O)[C](CCBr)CC(F)(F)F + [H] | 92.9 |
| C-H | O=C(O)C([CH]CBr)CC(F)(F)F + [H] | 97.7 |
| C-H | O=C(O)C(C[CH]Br)CC(F)(F)F + [H] | 98.5 |
| C-H | O=C(O)C([CH]C(F)(F)F)CCBr + [H] | 102.5 |

O=[N+]([O-])Cc1nnno1:

| bond | radicals formed | bond dissociation enthalpy (kcal/mol) |
| --- | --- | --- |
| C-H | O=[N+]([O-])[CH]c1nnno1 + [H] | 93.7 |
| C-N | O=[N+][O-] + [CH2]c1nnno1 | 43.7 |

C=CC(=O)CC1CO1:

| bond | radicals formed | bond dissociation enthalpy (kcal/mol) |
| --- | --- | --- |
| C-C | [CH]=C + O=[C]CC1CO1 | 95.7 |
| C-C | C=C[C]=O + [CH2]C1CO1 | 80.8 |
| C-C | [CH2]C(=O)C=C + [CH]1CO1 | 90.1 |
| C-H | [CH]=CC(=O)CC1CO1 + [H] | 110.8 |
| C-H | C=[C]C(=O)CC1CO1 + [H] | 108.3 |
| C-H | C=CC(=O)[CH]C1CO1 + [H] | 90.2 |
| C-H | C=CC(=O)C[C]1CO1 + [H] | 102.4 |
| C-H | C=CC(=O)CC1[CH]O1 + [H] | 103.8 |

O=Cc1nc(C2CC2)co1:

| bond | radicals formed | bond dissociation enthalpy (kcal/mol) |
| --- | --- | --- |
| C-C | [CH]=O + [c]1nc(C2CC2)co1 | 99.8 |
| C-C | O=Cc1n[c]co1 + [CH]1CC1 | 119.3 |
| C-H | O=[C]c1nc(C2CC2)co1 + [H] | 90.5 |
| C-H | O=Cc1nc([C]2CC2)co1 + [H] | 99.2 |
| C-H | O=Cc1nc(C2[CH]C2)co1 + [H] | 107.8 |
| C-H | O=Cc1nc(C2CC2)[c]o1 + [H] | 120.5 |

Cc1cnsc1C(F)(F)CC(=O)C1CCCCC1:

| bond | radicals formed | bond dissociation enthalpy (kcal/mol) |
| --- | --- | --- |
| C-C | [CH3] + O=C(CC(F)(F)c1[c]cns1)C1CCCCC1 | 109.1 |
| C-C | Cc1[c]snc1 + O=C(C[C](F)F)C1CCCCC1 | 108.9 |
| C-F | Cc1cnsc1[C](F)CC(=O)C1CCCCC1 + [F] | 105.9 |
| C-C | Cc1cnsc1[C](F)F + [CH2]C(=O)C1CCCCC1 | 80.2 |
| C-C | [CH2]C(F)(F)c1sncc1C + O=[C]C1CCCCC1 | 85.0 |
| C-C | Cc1cnsc1C(F)(F)C[C]=O + [CH]1CCCCC1 | 85.4 |
| C-H | [CH2]c1cnsc1C(F)(F)CC(=O)C1CCCCC1 + [H] | 91.6 |
| C-H | Cc1[c]nsc1C(F)(F)CC(=O)C1CCCCC1 + [H] | 111.0 |
| C-H | Cc1cnsc1C(F)(F)[CH]C(=O)C1CCCCC1 + [H] | 97.5 |
| C-H | Cc1cnsc1C(F)(F)CC(=O)[C]1CCCCC1 + [H] | 87.3 |
| C-H | Cc1cnsc1C(F)(F)CC(=O)C1[CH]CCCC1 + [H] | 99.7 |
| C-H | Cc1cnsc1C(F)(F)CC(=O)C1C[CH]CCC1 + [H] | 99.2 |
| C-H | Cc1cnsc1C(F)(F)CC(=O)C1CC[CH]CC1 + [H] | 99.0 |

CCC(C(=O)O)C(=O)c1cccnn1:

| bond | radicals formed | bond dissociation enthalpy (kcal/mol) |
| --- | --- | --- |
| C-C | [CH3] + [CH2]C(C(=O)O)C(=O)c1cccnn1 | 90.2 |
| C-C | [CH2]C + O=C(O)[CH]C(=O)c1cccnn1 | 80.4 |
| C-C | CC[CH]C(=O)c1cccnn1 + O=[C]O | 80.9 |
| C-O | CCC([C]=O)C(=O)c1cccnn1 + [OH] | 108.6 |
| C-C | CC[CH]C(=O)O + O=[C]c1cccnn1 | 80.5 |
| C-C | CCC([C]=O)C(=O)O + [c]1cccnn1 | 96.0 |
| C-H | [CH2]CC(C(=O)O)C(=O)c1cccnn1 + [H] | 101.9 |
| C-H | C[CH]C(C(=O)O)C(=O)c1cccnn1 + [H] | 99.2 |
| C-H | CC[C](C(=O)O)C(=O)c1cccnn1 + [H] | 91.4 |
| O-H | CCC(C([O])=O)C(=O)c1cccnn1 + [H] | 110.3 |
| C-H | CCC(C(=O)O)C(=O)c1[c]ccnn1 + [H] | 113.9 |
| C-H | CCC(C(=O)O)C(=O)c1c[c]cnn1 + [H] | 111.9 |
| C-H | CCC(C(=O)O)C(=O)c1cc[c]nn1 + [H] | 109.5 |